Calculated vibrations (isolated molecules, harmonic)

C=C(Cl)CO/C=C/C=O, C6H7ClO2

Frequencies (harmonic, cm-1): 48, 82, 88, 151, 202, 210, 260, 366, 396, 418, 433, 549, 635, 718, 764, 838, 914, 970, 977, 1016, 1018, 1052, 1162, 1181, 1251, 1271, 1280, 1363, 1414, 1432, 1438, 1504, 1676, 1701, 1749, 2916, 3026, 3071, 3178, 3190, 3221, 3279
Zero-point energy: 74.9 kcal/mol
Entropy at 298.15 K (vibrations below 60 cm^-1 counted as 60): 410.7 J/(mol K)
Rotational constants (GHz): 3.635, 0.479, 0.424

C=C(Cl)CO/C=C/CO, C6H9ClO2

Frequencies (harmonic, cm-1): 47, 57, 97, 120, 157, 238, 272, 320, 333, 390, 418, 434, 489, 637, 720, 764, 824, 912, 936, 968, 969, 1024, 1053, 1054, 1141, 1177, 1201, 1254, 1268, 1306, 1350, 1384, 1411, 1429, 1436, 1506, 1518, 1695, 1707, 3014, 3018, 3055, 3099, 3176, 3194, 3199, 3279, 3836
Zero-point energy: 89.9 kcal/mol
Entropy at 298.15 K (vibrations below 60 cm^-1 counted as 60): 423.2 J/(mol K)
Rotational constants (GHz): 3.392, 0.464, 0.419

C=C(Cl)CO/C=C\F, C5H6ClFO

Frequencies (harmonic, cm-1): 21, 58, 100, 180, 255, 317, 388, 416, 458, 536, 716, 732, 742, 780, 859, 913, 937, 975, 1058, 1113, 1152, 1196, 1274, 1328, 1394, 1421, 1425, 1496, 1694, 1755, 3027, 3108, 3171, 3187, 3254, 3273
Zero-point energy: 63.9 kcal/mol
Entropy at 298.15 K (vibrations below 60 cm^-1 counted as 60): 388.6 J/(mol K)
Rotational constants (GHz): 5.093, 0.694, 0.656

C=C(Cl)CO/C=C\NC(C)=O, C7H10ClNO2

Frequencies (harmonic, cm-1): 12, 43, 46, 56, 94, 109, 162, 215, 264, 311, 367, 417, 428, 464, 509, 558, 617, 640, 703, 715, 727, 754, 898, 910, 932, 945, 1003, 1019, 1058, 1074, 1137, 1164, 1192, 1235, 1288, 1322, 1386, 1405, 1415, 1425, 1478, 1492, 1497, 1534, 1695, 1748, 1761, 3027, 3056, 3105, 3134, 3160, 3170, 3206, 3264, 3271, 3648
Zero-point energy: 103.3 kcal/mol
Entropy at 298.15 K (vibrations below 60 cm^-1 counted as 60): 472.7 J/(mol K)
Rotational constants (GHz): 2.932, 0.306, 0.302

C=C(Cl)CO/C=C/Oc1ccccc1, C11H11ClO2

Frequencies (harmonic, cm-1): 26, 36, 42, 63, 104, 205, 210, 252, 257, 318, 362, 365, 421, 429, 435, 495, 513, 594, 618, 654, 704, 715, 746, 768, 811, 836, 847, 907, 909, 931, 937, 981, 999, 1003, 1016, 1044, 1054, 1100, 1156, 1161, 1172, 1190, 1227, 1271, 1305, 1322, 1336, 1344, 1356, 1407, 1421, 1492, 1496, 1530, 1639, 1650, 1694, 1726, 3033, 3102, 3168, 3184, 3188, 3191, 3202, 3207, 3214, 3226, 3270
Zero-point energy: 122.3 kcal/mol
Entropy at 298.15 K (vibrations below 60 cm^-1 counted as 60): 481.8 J/(mol K)
Rotational constants (GHz): 1.080, 0.293, 0.250